Conformers, computed (gas phase, atoms numbered as in the SMILES, hydrogens last, ±0.004 eV)

C=C(C)CSSCC(C)C

conformer  shape                                                                                       ΔE (eV)
1          C1-C2-C4-S5 110°; C2-C4-S5-S6 -66°; C4-S5-S6-C7 92°; S5-S6-C7-C8 -178°; S6-C7-C8-C9 -170°   0.000
2          C1-C2-C4-S5 111°; C2-C4-S5-S6 -70°; C4-S5-S6-C7 -97°; S5-S6-C7-C8 67°; S6-C7-C8-C9 64°      0.002
3          C1-C2-C4-S5 110°; C2-C4-S5-S6 -67°; C4-S5-S6-C7 92°; S5-S6-C7-C8 -177°; S6-C7-C8-C9 -62°    0.030
4          C1-C2-C4-S5 102°; C2-C4-S5-S6 160°; C4-S5-S6-C7 -95°; S5-S6-C7-C8 66°; S6-C7-C8-C9 -173°    0.039
5          C1-C2-C4-S5 110°; C2-C4-S5-S6 -67°; C4-S5-S6-C7 -84°; S5-S6-C7-C8 -179°; S6-C7-C8-C9 -172°  0.050

C=C(C)CSSCC(F)(F)F

conformer  shape                                                                                      ΔE (eV)
1          C1-C2-C4-S5 110°; C2-C4-S5-S6 -68°; C4-S5-S6-C7 90°; S5-S6-C7-C8 84°; S6-C7-C8-F9 60°      0.000
2          C1-C2-C4-S5 -107°; C2-C4-S5-S6 69°; C4-S5-S6-C7 -91°; S5-S6-C7-C8 159°; S6-C7-C8-F9 -64°   0.049
3          C1-C2-C4-S5 -109°; C2-C4-S5-S6 68°; C4-S5-S6-C7 -91°; S5-S6-C7-C8 178°; S6-C7-C8-F9 179°   0.051
4          C1-C2-C4-S5 -99°; C2-C4-S5-S6 -159°; C4-S5-S6-C7 97°; S5-S6-C7-C8 -87°; S6-C7-C8-F9 -176°  0.053
5          C1-C2-C4-S5 112°; C2-C4-S5-S6 -61°; C4-S5-S6-C7 -88°; S5-S6-C7-C8 -85°; S6-C7-C8-F9 -61°   0.058

C=C(C)CSSCC(N)=O

conformer  shape                                                                                     ΔE (eV)
1          C1-C2-C4-S5 114°; C2-C4-S5-S6 -64°; C4-S5-S6-C7 89°; S5-S6-C7-C8 54°; S6-C7-C8-N9 44°     0.000
2          C1-C2-C4-S5 110°; C2-C4-S5-S6 -66°; C4-S5-S6-C7 -83°; S5-S6-C7-C8 -61°; S6-C7-C8-N9 -35°  0.069
3          C1-C2-C4-S5 116°; C2-C4-S5-S6 -51°; C4-S5-S6-C7 -81°; S5-S6-C7-C8 86°; S6-C7-C8-N9 84°    0.079
4          C1-C2-C4-S5 -106°; C2-C4-S5-S6 59°; C4-S5-S6-C7 89°; S5-S6-C7-C8 -63°; S6-C7-C8-N9 108°   0.085
5          C1-C2-C4-S5 109°; C2-C4-S5-S6 -64°; C4-S5-S6-C7 92°; S5-S6-C7-C8 -161°; S6-C7-C8-N9 44°   0.107

C=C(C)CSSC[C@@H]1CO1

conformer  shape                                                                                      ΔE (eV)
1          C1-C2-C4-S5 108°; C2-C4-S5-S6 -70°; C4-S5-S6-C7 93°; S5-S6-C7-C8 71°; S6-C7-C8-C9 -98°     0.000
2          C1-C2-C4-S5 -117°; C2-C4-S5-S6 49°; C4-S5-S6-C7 84°; S5-S6-C7-C8 -87°; S6-C7-C8-C9 152°    0.004
3          C1-C2-C4-S5 -110°; C2-C4-S5-S6 67°; C4-S5-S6-C7 87°; S5-S6-C7-C8 70°; S6-C7-C8-C9 -97°     0.041
4          C1-C2-C4-S5 -102°; C2-C4-S5-S6 -161°; C4-S5-S6-C7 -91°; S5-S6-C7-C8 71°; S6-C7-C8-C9 -99°  0.063
5          C1-C2-C4-S5 -110°; C2-C4-S5-S6 62°; C4-S5-S6-C7 93°; S5-S6-C7-C8 -67°; S6-C7-C8-C9 -85°    0.066